**Bond dissociation enthalpy by substituent (calculated, gas phase, 298.15 K, machine-learned potential, ±0.5 kcal/mol)**

substituent: molecule, product, bond dissociation enthalpy (kcal/mol)
4-fluorophenyl: NCCC(CC=O)c1ccc(F)cc1, NCC[CH]c1ccc(F)cc1 + [CH2]C=O, 70.2
acetamido: CC(=O)NC(CC=O)CCN, CC(=O)N[CH]CCN + [CH2]C=O, 74.5
dihydroxyboryl: NCCC(CC=O)B(O)O, NCC[CH]B(O)O + [CH2]C=O, 74.6
amino: NCCC(N)CC=O, N[CH]CCN + [CH2]C=O, 76.6
aminomethyl: NCCC(CN)CC=O, NC[CH]CCN + [CH2]C=O, 81.3
H: NCCCCC=O, [CH2]CCN + [CH2]C=O, 82.9
trifluoromethyl: NCCC(CC=O)C(F)(F)F, NCC[CH]C(F)(F)F + [CH2]C=O, 83.1